Calculated heats of reaction (isolated molecules, 298.15 K, ±0.6 kcal/mol)

| reaction | type | reaction enthalpy (kcal/mol) | Gibbs energy of reaction (kcal/mol) |
| --- | --- | --- | --- |
| N#CC1C=CC=CC=C1 + [H][H] -> N#CC1C=CC=CCC1 | hydrogenation of the C=C bond | -22.1 | -13.7 |
| N#CC1C=CC=CC=C1 + O -> N#CC1C=CC=CCC1O | addition of water to the C=C bond | -4.2 | 6.9 |
| N#CC1C=CC=CC=C1 + O -> NC(=O)C1C=CC=CC=C1 | addition of water to the C≡N bond | -18.2 | -7.4 |
| N#CC1C=CC=CC=C1 + [H][H] -> N#CC1C=CCCC=C1 | hydrogenation of the C=C bond | -16.5 | -8.0 |